# Reaction enthalpies from bond strengths, computed (isolated molecules, 298.15 K, bond dissociation enthalpies in kJ/mol, ±2 kJ/mol)

COC(=O)CCc1ccccc1 + OO → OCc1ccccc1 + COC(=O)CO; broken C-C in COC(=O)CCc1ccccc1 311, O-O in OO 210; formed C-O in OCc1ccccc1 340, C-O in COC(=O)CO 380; ΔH 521 - 720 = -199 kJ/mol

NC1CNCO1 + [H][H] → C1COCN1 + N; broken C-N in NC1CNCO1 370, H-H in [H][H] 435; formed C-H in C1COCN1 394, N-H in N 449; ΔH 805 - 843 = -38 kJ/mol